## Calculated proton affinities (gas phase, 298.15 K, machine-learned potential, ±0.4 kcal/mol)

### NCC=C=CC1CO1

ion formed,atom,proton affinity (kcal/mol)
[NH3+]CC=C=CC1CO1,N,227.0

### NCCC=C=CO

ion formed,atom,proton affinity (kcal/mol)
[NH3+]CCC=C=CO,N,225.4